**Geometry (calculated, gas phase, Å, at the energy minimum)**

48
C17H24FN2O3P
H 2.776 -3.433 -0.992
C 1.406 -0.675 0.002
H -1.146 -3.001 -1.589
C 3.840 0.921 -0.671
H 1.384 1.438 0.397
H 2.719 -0.252 4.681
O -1.061 1.222 0.786
H -4.156 1.638 -2.847
H -5.586 1.407 1.862
C 1.760 -0.247 4.170
H 1.471 -3.643 0.205
H 0.624 -0.808 0.752
C 2.760 -0.268 2.062
C 2.758 -0.935 0.701
C -5.817 1.702 -1.495
H 4.681 1.097 -1.341
H 1.266 -4.221 -1.454
C -3.926 1.344 0.526
C -0.772 -2.213 -0.935
P 0.970 -1.844 -1.405
H 2.424 2.163 -1.721
H 1.033 -0.846 4.706
C -4.472 1.590 -1.812
C 1.700 -3.430 -0.841
C -1.054 1.199 -0.431
C -5.279 1.458 0.827
H 2.864 -2.003 0.893
H -6.539 1.841 -2.286
C -6.231 1.637 -0.168
N 0.105 1.097 -1.164
O 3.451 0.665 2.389
H -1.409 -1.340 -1.069
H 4.871 -0.580 0.477
H 0.036 0.757 -2.110
H -7.278 1.723 0.083
N -2.181 1.284 -1.219
H -0.848 -2.547 0.101
H 1.411 0.777 4.066
H -3.193 1.213 1.303
C -3.517 1.409 -0.807
H 2.475 0.493 -2.285
H 3.925 1.617 0.164
C 2.517 1.127 -1.395
H -2.030 1.392 -2.207
O 1.880 -0.858 2.879
F 4.081 -1.369 -1.191
C 1.349 0.789 -0.481
C 3.961 -0.479 -0.114
SMILES: COC(=O)[C@H]1[C@H](P(C)C)[C@H](NC(=O)Nc2ccccc2)CC[C@@H]1F